Enthalpies of isomers (computed, gas phase, 298.15 K):

**C9H12O2S (±0.2 kcal/mol)**

isomer	ΔH relative to the lowest isomer listed (kcal/mol)
C=C[C@@H](CC(C)=O)S/C=C/C=O	0.0
C=C[C@@H](CC(C)=O)S/C=C\C=O	2.3

**C6H7FO3 (±0.2 kcal/mol)**

isomer	ΔH relative to the lowest isomer listed (kcal/mol)
C=C[C@@H](F)O/C=C/C(=O)O	0.0
C=C[C@@H](F)O/C=C\C(=O)O	2.9

**C9H14Si (±0.5 kcal/mol)**

isomer	ΔH relative to the lowest isomer listed (kcal/mol)
C#C/C=C/C(=C)[Si](C)(C)C	0.0
C#CC=C=CC[Si](C)(C)C	14.1
C#CC[C@@H]1C=CCC[C@H]1[SiH3]	17.3
CC#C[C@@H]1C=C1[Si](C)(C)C	25.2
C#CCC1=C[C@@H]1[Si](C)(C)C	37.6

**C6H8BNO3 (±0.2 kcal/mol)**

isomer	ΔH relative to the lowest isomer listed (kcal/mol)
C=C(C#N)CO/C=C/B(O)O	0.0
C=C(C#N)CO/C=C\B(O)O	0.8

**C15H23ClN4O3S (±0.3 kcal/mol)**

isomer	ΔH relative to the lowest isomer listed (kcal/mol)
NC(=O)[C@@]1([C@@H](Cl)Cc2snnc2C[C@H]2CO2)CCC[C@H](NO)CC1	0.0
NC(=O)[C@@]1([C@@H](Cl)Cc2snnc2C[C@H]2CO2)CCC[C@@H](NO)CC1	0.0
NC(=O)[C@@]1([C@@H](Cl)Cc2snnc2C[C@@H]2CO2)CCC[C@@H](NO)CC1	0.3
NC(=O)[C@@]1([C@@H](Cl)Cc2snnc2C[C@@H]2CO2)CCC[C@H](NO)CC1	0.3

**C17H25N5OS (±0.3 kcal/mol)**

isomer	ΔH relative to the lowest isomer listed (kcal/mol)
C[C@@H]1[C@@H](/C=N/[C@@]23CCCc4cc(O)ncc4[C@H]2CCS3)[C@]1(N)NN	0.0
C[C@@H]1[C@H](/C=N/[C@@]23CCCc4cc(O)ncc4[C@H]2CCS3)[C@@]1(N)NN	1.1
C[C@@H]1[C@@H](/C=N/[C@]23CCCc4cc(O)ncc4[C@H]2CCS3)[C@]1(N)NN	3.5
C[C@@H]1[C@H](/C=N/[C@@]23CCCc4cc(O)ncc4[C@@H]2CCS3)[C@]1(N)NN	6.0

**C11H14ClOP (±0.2 kcal/mol)**

isomer	ΔH relative to the lowest isomer listed (kcal/mol)
CP(C)[C@@H]1O[C@@H](Cl)Cc2ccccc21	0.0
CP(C)[C@@H]1O[C@H](Cl)Cc2ccccc21	2.0

**C7H10O3 (±0.2 kcal/mol)**

isomer	ΔH relative to the lowest isomer listed (kcal/mol)
CC(=O)C/C=C\C(=O)CO	0.0
CC(=O)C/C=C/C(=O)CO	0.1